# Computed torsional energies (isolated molecules, the rest relaxed at each angle, atoms numbered as in the SMILES, hydrogens last, from a machine-learned potential, ±0.1 kcal/mol)

## C#COc1ccccc1

C2-O3-C4-C5 angle (degrees): relative energy (kcal/mol)
-120: 2.4
-60: 2.3
0: 0.0
60: 2.3
120: 2.4
180: 0.0

## CO[C@@H]1C=CC2=CC=C[C@@H]21

C1-O2-C3-C4 angle (degrees): relative energy (kcal/mol)
-120: 2.9
-60: 1.0
0: 4.2
60: 0.0
120: 6.1
180: 1.3

## Cc1ccc(-c2cc(-c3cccs3)n[nH]2)cc1

C4-C5-C6-C7 angle (degrees): relative energy (kcal/mol)
-120: 1.0
-60: 1.0
0: 0.4
60: 1.0
120: 1.0
180: 0.4